**Calculated reaction thermochemistry (isolated molecules, 298.15 K, ±0.4 to 1.1 kcal/mol)**

reaction: reaction enthalpy (kcal/mol), ΔG (kcal/mol)
- C=CC1CCC1C1CC1 + Cl (hydrogen chloride) -> ClCCC1CCC1C1CC1: -15.0, -3.9
- C=CC1CCC1C1CC1 + ClCl (chlorine) -> C=CC1(Cl)CCC1C1CC1 + Cl (hydrogen chloride): -31.5, -30.5
- C=CC1CCC1C1CC1 + [H][H] (hydrogen) -> C=CC(CC)CC1CC1: -31.6, -24.4
- C=CC1CCC1C1CC1 + [H][H] (hydrogen) -> C=CC1CCC1CCC: -36.1, -28.4
- COc1ccnnc1 + O[N+](=O)[O-] (nitric acid) -> COc1cnncc1[N+](=O)[O-] + O (water): -20.8, -19.6
- COc1ccnnc1 + ClCl (chlorine) -> COc1cnncc1Cl + Cl (hydrogen chloride): -26.4, -25.9
- COc1ccnnc1 + ClCl (chlorine) -> ClCOc1ccnnc1 + Cl (hydrogen chloride): -28.9, -28.3
- COc1ccnnc1 + O[N+](=O)[O-] (nitric acid) -> COc1cnnc([N+](=O)[O-])c1 + O (water): -26.2, -24.9
- COc1cnc(N(C)C)cn1 + ClCl (chlorine) -> CN(C)c1cnc(OCCl)cn1 + Cl (hydrogen chloride): -29.9, -29.2
- COc1cnc(N(C)C)cn1 + ClCl (chlorine) -> COc1ncc(N(C)C)nc1Cl + Cl (hydrogen chloride): -29.7, -29.2
- COc1cnc(N(C)C)cn1 + ClCl (chlorine) -> COc1cnc(N(C)C)c(Cl)n1 + Cl (hydrogen chloride): -27.9, -26.8
- COc1cnc(N(C)C)cn1 + ClCl (chlorine) -> COc1cnc(N(C)CCl)cn1 + Cl (hydrogen chloride): -33.4, -32.3
- OCc1cccc(Br)n1 -> O=Cc1cccc(Br)n1 + [H][H] (hydrogen): 17.7, 9.2
- OCc1cccc(Br)n1 + ClCl (chlorine) -> OCc1cc(Cl)cc(Br)n1 + Cl (hydrogen chloride): -28.4, -27.9
- OCc1cccc(Br)n1 + ClCl (chlorine) -> OCc1nc(Br)ccc1Cl + Cl (hydrogen chloride): -28.2, -27.5
- OCc1cccc(Br)n1 + O[N+](=O)[O-] (nitric acid) -> O=[N+]([O-])c1cc(Br)nc(CO)c1 + O (water): -26.2, -24.8
- C#CC1CC(CC)CCC1S + ClCl (chlorine) -> C#CC1CC(CC)C(Cl)CC1S + Cl (hydrogen chloride): -30.1, -29.4
- C#CC1CC(CC)CCC1S + C (methane) -> C#C (acetylene) + CCC1CCC(S)C(C)C1: 7.3, 7.4
- C#CC1CC(CC)CCC1S + ClCl (chlorine) -> C#CC1CC(CCCl)CCC1S + Cl (hydrogen chloride): -29.0, -28.1
- C#CC1CC(CC)CCC1S + [H][H] (hydrogen) -> C=CC1CC(CC)CCC1S: -39.2, -30.8
- CC(C)CCc1cccc(Cl)c1 + O[N+](=O)[O-] (nitric acid) -> CC(C)CCc1cc(Cl)ccc1[N+](=O)[O-] + O (water): -27.4, -25.7
- CC(C)CCc1cccc(Cl)c1 + O[N+](=O)[O-] (nitric acid) -> CC(C)CCc1cc(Cl)cc([N+](=O)[O-])c1 + O (water): -29.6, -27.9
- CC(C)CCc1cccc(Cl)c1 + ClCl (chlorine) -> CC(C)CCc1cc(Cl)cc(Cl)c1 + Cl (hydrogen chloride): -29.0, -28.4
- CC(C)CCc1cccc(Cl)c1 + C (methane) -> CC (ethane) + CCCCc1cccc(Cl)c1: 4.2, 2.5
- CCCC(N)CCO + ClCl (chlorine) -> CC(Cl)CC(N)CCO + Cl (hydrogen chloride): -31.9, -30.7
- CCCC(N)CCO + C (methane) -> CCCCN + CCCO (1-propanol): 6.8, 3.8
- CCCC(N)CCO -> C=CC(N)CCC + O (water): 9.5, -2.0
- CCCC(N)CCO -> CCCC(N)CC=O + [H][H] (hydrogen): 17.5, 8.7
- C#CC(C)(N)O + C (methane) -> C#C (acetylene) + CC(C)(N)O: 2.2, 2.4
- C#CC(C)(N)O + [H][H] (hydrogen) -> C=CC(C)(N)O: -43.3, -34.2
- C#CC(C)(N)O + C (methane) -> C#CC (propyne) + CC(N)O: 1.7, 0.4
- C#CC(C)(N)O -> C#CC(=C)N + O (water): 9.7, -1.5
- OCC1COC(S)C1 + ClCl (chlorine) -> OCC1CC(S)OC1Cl + Cl (hydrogen chloride): -33.1, -32.5
- OCC1COC(S)C1 -> C=C1COC(S)C1 + O (water): 8.3, -3.0
- OCC1COC(S)C1 + C (methane) -> CC1COC(S)C1 + CO (methanol): 5.9, 3.9
- OCC1COC(S)C1 + ClCl (chlorine) -> OC(Cl)C1COC(S)C1 + Cl (hydrogen chloride): -33.7, -32.9
- CC(=O)C1(C)CCC(N)C(C(=O)OCN)([Si](C)(C)C)S1 + CO (methanol) -> COC(C)(O)C1(C)CCC(N)C(C(=O)OCN)([Si](C)(C)C)S1: -0.7, 12.0
- CC(=O)C1(C)CCC(N)C(C(=O)OCN)([Si](C)(C)C)S1 + [H][H] (hydrogen) -> CC(O)C1(C)CCC(N)C(C(=O)OCN)([Si](C)(C)C)S1: -11.1, -3.0
- CC(=O)C1(C)CCC(N)C(C(=O)OCN)([Si](C)(C)C)S1 + O (water) -> CC(=O)C1(C)CCC(N)C(C(=O)O)([Si](C)(C)C)S1 + NCO: 5.6, 3.4
- C=CCN=CCBr + Cl (hydrogen chloride) -> C=CCN=CCCl + Br (hydrogen bromide): 2.7, 2.6
- C=CCN=CCBr + ClCl (chlorine) -> C=CC(Cl)N=CCBr + Cl (hydrogen chloride): -29.6, -29.0
- C=CCN=CCBr + Cl (hydrogen chloride) -> ClCCCN=CCBr: -17.0, -5.7
- C=CCN=CCBr + [H][H] (hydrogen) -> C=CCNCCBr: -22.3, -13.4